**Electron affinities of radicals, computed (gas phase, 298.15 K, ±1.9 kJ/mol)**

{"radical": "C#Cc1coc([NH])n1", "anion": "C#Cc1coc([NH-])n1", "electron_affinity_kj_per_mol": 216.9}
{"radical": "[C]#Cc1coc(N)n1", "anion": "[C-]#Cc1coc(N)n1", "electron_affinity_kj_per_mol": 293.0}
{"radical": "CC(C)COB([O])O", "anion": "CC(C)COB([O-])O", "electron_affinity_kj_per_mol": 319.1}